## Computed interaction energies (gas phase, molecules kept rigid in the shapes that they have in contact, zero with the same shapes far apart, ±0.1 kcal/mol)

### C=C=CCCO and Clc1ccccc1 (chlorobenzene), H···Cl

{"distance_angstrom": 2.16, "interaction_energy_kcal_per_mol": -2.6}
{"distance_angstrom": 2.36, "interaction_energy_kcal_per_mol": -4.9}
{"distance_angstrom": 2.56, "interaction_energy_kcal_per_mol": -5.5}
{"distance_angstrom": 2.76, "interaction_energy_kcal_per_mol": -5.2}
{"distance_angstrom": 2.96, "interaction_energy_kcal_per_mol": -4.5}
{"distance_angstrom": 3.26, "interaction_energy_kcal_per_mol": -3.5}
{"distance_angstrom": 3.56, "interaction_energy_kcal_per_mol": -2.7}
{"distance_angstrom": 4.06, "interaction_energy_kcal_per_mol": -1.7}
{"distance_angstrom": 4.56, "interaction_energy_kcal_per_mol": -1.1}
{"distance_angstrom": 5.56, "interaction_energy_kcal_per_mol": -0.5}
{"distance_angstrom": 6.56, "interaction_energy_kcal_per_mol": -0.3}
{"distance_angstrom": 8.56, "interaction_energy_kcal_per_mol": -0.1}

### FC(F)CP and C=O (formaldehyde), P···O

{"distance_angstrom": 2.82, "interaction_energy_kcal_per_mol": -2.2}
{"distance_angstrom": 3.02, "interaction_energy_kcal_per_mol": -3.4}
{"distance_angstrom": 3.22, "interaction_energy_kcal_per_mol": -3.7}
{"distance_angstrom": 3.42, "interaction_energy_kcal_per_mol": -3.5}
{"distance_angstrom": 3.62, "interaction_energy_kcal_per_mol": -3.1}
{"distance_angstrom": 3.92, "interaction_energy_kcal_per_mol": -2.5}
{"distance_angstrom": 4.22, "interaction_energy_kcal_per_mol": -1.9}
{"distance_angstrom": 4.72, "interaction_energy_kcal_per_mol": -1.2}
{"distance_angstrom": 5.22, "interaction_energy_kcal_per_mol": -0.8}
{"distance_angstrom": 6.22, "interaction_energy_kcal_per_mol": -0.4}
{"distance_angstrom": 7.22, "interaction_energy_kcal_per_mol": -0.2}
{"distance_angstrom": 9.22, "interaction_energy_kcal_per_mol": -0.1}

### CS[C@@H]1CO1 and ClC(Cl)Cl (chloroform), C···Cl

{"distance_angstrom": 3.28, "interaction_energy_kcal_per_mol": -2.8}
{"distance_angstrom": 3.48, "interaction_energy_kcal_per_mol": -5.5}
{"distance_angstrom": 3.68, "interaction_energy_kcal_per_mol": -6.1}
{"distance_angstrom": 3.88, "interaction_energy_kcal_per_mol": -5.8}
{"distance_angstrom": 4.08, "interaction_energy_kcal_per_mol": -5.1}
{"distance_angstrom": 4.38, "interaction_energy_kcal_per_mol": -3.9}
{"distance_angstrom": 4.68, "interaction_energy_kcal_per_mol": -2.9}
{"distance_angstrom": 5.18, "interaction_energy_kcal_per_mol": -1.7}
{"distance_angstrom": 5.68, "interaction_energy_kcal_per_mol": -1.0}
{"distance_angstrom": 6.68, "interaction_energy_kcal_per_mol": -0.4}
{"distance_angstrom": 7.68, "interaction_energy_kcal_per_mol": -0.2}
{"distance_angstrom": 9.68, "interaction_energy_kcal_per_mol": -0.1}

### FN1CCCO1 and C#C (acetylene), C···C

{"distance_angstrom": 3.02, "interaction_energy_kcal_per_mol": -1.7}
{"distance_angstrom": 3.22, "interaction_energy_kcal_per_mol": -3.3}
{"distance_angstrom": 3.42, "interaction_energy_kcal_per_mol": -3.6}
{"distance_angstrom": 3.62, "interaction_energy_kcal_per_mol": -3.4}
{"distance_angstrom": 3.82, "interaction_energy_kcal_per_mol": -3.0}
{"distance_angstrom": 4.12, "interaction_energy_kcal_per_mol": -2.3}
{"distance_angstrom": 4.42, "interaction_energy_kcal_per_mol": -1.8}
{"distance_angstrom": 4.92, "interaction_energy_kcal_per_mol": -1.1}
{"distance_angstrom": 5.42, "interaction_energy_kcal_per_mol": -0.7}
{"distance_angstrom": 6.42, "interaction_energy_kcal_per_mol": -0.3}
{"distance_angstrom": 7.42, "interaction_energy_kcal_per_mol": -0.2}
{"distance_angstrom": 9.42, "interaction_energy_kcal_per_mol": -0.1}

### CN(C)C[SiH3] and F (hydrogen fluoride), N···H

{"distance_angstrom": 1.22, "interaction_energy_kcal_per_mol": -2.7}
{"distance_angstrom": 1.42, "interaction_energy_kcal_per_mol": -13.3}
{"distance_angstrom": 1.62, "interaction_energy_kcal_per_mol": -15.4}
{"distance_angstrom": 1.82, "interaction_energy_kcal_per_mol": -14.4}
{"distance_angstrom": 2.02, "interaction_energy_kcal_per_mol": -12.2}
{"distance_angstrom": 2.32, "interaction_energy_kcal_per_mol": -9.0}
{"distance_angstrom": 2.62, "interaction_energy_kcal_per_mol": -6.4}
{"distance_angstrom": 3.12, "interaction_energy_kcal_per_mol": -3.6}
{"distance_angstrom": 3.62, "interaction_energy_kcal_per_mol": -2.1}
{"distance_angstrom": 4.62, "interaction_energy_kcal_per_mol": -0.9}
{"distance_angstrom": 5.62, "interaction_energy_kcal_per_mol": -0.4}
{"distance_angstrom": 7.62, "interaction_energy_kcal_per_mol": -0.1}

### C1CCCC1 (cyclopentane) and BrBr (bromine), C···Br

{"distance_angstrom": 3.56, "interaction_energy_kcal_per_mol": -1.3}
{"distance_angstrom": 3.76, "interaction_energy_kcal_per_mol": -2.2}
{"distance_angstrom": 3.96, "interaction_energy_kcal_per_mol": -2.4}
{"distance_angstrom": 4.16, "interaction_energy_kcal_per_mol": -2.3}
{"distance_angstrom": 4.36, "interaction_energy_kcal_per_mol": -2.0}
{"distance_angstrom": 4.66, "interaction_energy_kcal_per_mol": -1.5}
{"distance_angstrom": 4.96, "interaction_energy_kcal_per_mol": -1.1}
{"distance_angstrom": 5.46, "interaction_energy_kcal_per_mol": -0.7}
{"distance_angstrom": 5.96, "interaction_energy_kcal_per_mol": -0.4}
{"distance_angstrom": 6.96, "interaction_energy_kcal_per_mol": -0.2}
{"distance_angstrom": 7.96, "interaction_energy_kcal_per_mol": -0.1}
{"distance_angstrom": 9.96, "interaction_energy_kcal_per_mol": 0.0}